**Calculated vibrations (isolated molecules, harmonic)**

C[C@H]([C@H]1CCCC[C@@H]2CN[C@H]21)[C@]1(S)C[C@H](B(O)O)OCS[C@H]1N, C15H29BN2O3S2

Vibrational wavenumbers, cm⁻¹: 29, 33, 37, 49, 62, 85, 95, 118, 149, 160, 178, 202, 206, 226, 235, 237, 246, 263, 265, 280, 302, 307, 316, 344, 352, 354, 373, 401, 406, 418, 433, 451, 466, 476, 512, 536, 552, 566, 594, 638, 641, 673, 679, 681, 718, 734, 780, 796, 815, 828, 836, 857, 864, 874, 910, 924, 938, 948, 973, 974, 990, 994, 1011, 1016, 1026, 1032, 1038, 1048, 1058, 1072, 1086, 1095, 1110, 1117, 1124, 1137, 1144, 1147, 1167, 1181, 1189, 1216, 1229, 1232, 1246, 1254, 1262, 1272, 1289, 1301, 1308, 1310, 1321, 1324, 1336, 1346, 1354, 1358, 1363, 1371, 1374, 1383, 1386, 1394, 1397, 1405, 1409, 1417, 1425, 1429, 1455, 1466, 1472, 1488, 1495, 1503, 1506, 1521, 1522, 1526, 1626, 2695, 2944, 3005, 3010, 3012, 3021, 3023, 3025, 3028, 3030, 3048, 3050, 3058, 3059, 3062, 3066, 3076, 3090, 3102, 3105, 3111, 3127, 3131, 3134, 3480, 3501, 3572, 3801, 3857
Zero-point energy: 1182.5 kJ/mol
Entropy at 298.15 K (vibrations below 60 cm^-1 counted as 60): 667.0 J/(mol K)
Rotational constants (GHz): 0.423, 0.129, 0.118

C[C@H]([C@H]1CCCC[C@@H]2CN[C@H]21)[C@@]1(S)C[C@H](B(O)O)OCS[C@H]1N, C15H29BN2O3S2

Vibrational wavenumbers, cm⁻¹: 35, 37, 48, 51, 76, 93, 109, 130, 149, 160, 178, 198, 200, 220, 225, 229, 253, 254, 260, 280, 304, 310, 318, 328, 350, 362, 368, 372, 398, 413, 437, 452, 462, 467, 481, 532, 550, 574, 593, 623, 658, 662, 682, 696, 716, 756, 760, 812, 816, 822, 838, 855, 863, 895, 902, 928, 929, 939, 952, 958, 962, 988, 1000, 1021, 1025, 1029, 1048, 1060, 1065, 1075, 1081, 1085, 1099, 1110, 1120, 1124, 1139, 1150, 1163, 1179, 1182, 1209, 1212, 1224, 1233, 1256, 1261, 1266, 1277, 1286, 1302, 1307, 1316, 1328, 1330, 1353, 1358, 1360, 1368, 1373, 1379, 1381, 1390, 1394, 1400, 1405, 1414, 1416, 1420, 1429, 1448, 1475, 1484, 1490, 1495, 1500, 1502, 1515, 1521, 1533, 1666, 2702, 2966, 3006, 3007, 3012, 3015, 3016, 3019, 3026, 3042, 3048, 3056, 3058, 3065, 3068, 3071, 3079, 3091, 3094, 3096, 3116, 3130, 3139, 3165, 3498, 3510, 3581, 3801, 3850
Zero-point energy: 1182.1 kJ/mol
Entropy at 298.15 K (vibrations below 60 cm^-1 counted as 60): 664.6 J/(mol K)
Rotational constants (GHz): 0.293, 0.174, 0.148

C[C@H]([C@H]1CCCC[C@@H]2CN[C@H]21)[C@@]1(S)C[C@H](B(O)O)OCS[C@@H]1N, C15H29BN2O3S2

Vibrational wavenumbers, cm⁻¹: 39, 42, 55, 74, 79, 100, 103, 129, 138, 157, 172, 190, 199, 212, 238, 245, 251, 258, 270, 278, 304, 309, 328, 339, 355, 360, 369, 375, 397, 409, 428, 440, 449, 471, 479, 522, 543, 550, 582, 617, 631, 641, 674, 704, 713, 736, 770, 782, 810, 818, 840, 854, 887, 905, 907, 932, 939, 951, 954, 959, 962, 989, 1000, 1004, 1013, 1027, 1033, 1053, 1067, 1070, 1079, 1087, 1110, 1120, 1133, 1138, 1141, 1148, 1168, 1174, 1182, 1208, 1213, 1232, 1235, 1259, 1264, 1268, 1279, 1285, 1292, 1308, 1314, 1324, 1329, 1335, 1341, 1361, 1363, 1375, 1379, 1386, 1391, 1392, 1401, 1404, 1409, 1415, 1424, 1432, 1458, 1472, 1485, 1490, 1496, 1501, 1508, 1520, 1522, 1526, 1644, 2713, 2932, 2967, 3007, 3014, 3015, 3024, 3027, 3037, 3040, 3050, 3058, 3063, 3066, 3068, 3070, 3077, 3078, 3081, 3088, 3095, 3104, 3112, 3134, 3477, 3518, 3572, 3831, 3902
Zero-point energy: 1180.9 kJ/mol
Entropy at 298.15 K (vibrations below 60 cm^-1 counted as 60): 664.2 J/(mol K)
Rotational constants (GHz): 0.378, 0.140, 0.131